## Bond strengths, computed (isolated molecules, 298.15 K, machine-learned potential, ±2 kJ/mol)

### O=C1CC([N+](=O)[O-])CCN1Cl

bond: radicals formed, bond dissociation enthalpy (kJ/mol)
Cl-N: O=C1CC([N+](=O)[O-])CC[N]1 + [Cl], 267
C-H: O=C1[CH]C([N+](=O)[O-])CCN1Cl + [H], 404
C-H: O=C1C[C]([N+](=O)[O-])CCN1Cl + [H], 396
C-H: O=C1CC([N+](=O)[O-])[CH]CN1Cl + [H], 422
C-H: O=C1CC([N+](=O)[O-])C[CH]N1Cl + [H], 392
C-N: O=C1C[CH]CCN1Cl + O=[N+][O-], 252

### C#CNC(=S)NN

C-N: [C]#C + [NH]C(=S)NN, 472
C-N: C#C[NH] + NN[C]=S, 311
C-N: C#CN[C]=S + [NH]N, 337
N-N: C#CNC([NH])=S + [NH2], 269
C-H: [C]#CNC(=S)NN + [H], 503
N-H: C#C[N]C(=S)NN + [H], 378
N-H: C#CNC(=S)[N]N + [H], 332
N-H: C#CNC(=S)N[NH] + [H], 354

### CN(C)CC=Cc1cccc(C(F)(F)F)c1

C-N: [CH3] + C[N]CC=Cc1cccc(C(F)(F)F)c1, 331
C-N: C[N]C + [CH2]C=Cc1cccc(C(F)(F)F)c1, 255
C-C: [CH2]N(C)C + [CH]=Cc1cccc(C(F)(F)F)c1, 391
C-C: [CH]=CCN(C)C + FC(F)(F)c1c[c]ccc1, 492
C-C: CN(C)CC=Cc1c[c]ccc1 + F[C](F)F, 462
C-F: CN(C)CC=Cc1cccc([C](F)F)c1 + [F], 499
C-H: [CH2]N(C)CC=Cc1cccc(C(F)(F)F)c1 + [H], 388
C-H: CN(C)[CH]C=Cc1cccc(C(F)(F)F)c1 + [H], 324
C-H: CN(C)C[C]=Cc1cccc(C(F)(F)F)c1 + [H], 457
C-H: CN(C)CC=[C]c1cccc(C(F)(F)F)c1 + [H], 437
C-H: CN(C)CC=Cc1[c]ccc(C(F)(F)F)c1 + [H], 471
C-H: CN(C)CC=Cc1c[c]cc(C(F)(F)F)c1 + [H], 473
C-H: CN(C)CC=Cc1cc[c]c(C(F)(F)F)c1 + [H], 479
C-H: CN(C)CC=Cc1[c]c(C(F)(F)F)ccc1 + [H], 475

### NC(Cl)C(=O)OCC(F)(F)F

C-N: [NH2] + O=C([CH]Cl)OCC(F)(F)F, 348
C-Cl: N[CH]C(=O)OCC(F)(F)F + [Cl], 272
C-C: N[CH]Cl + O=[C]OCC(F)(F)F, 367
C-O: NC(Cl)[C]=O + [O]CC(F)(F)F, 420
C-O: NC(Cl)C([O])=O + [CH2]C(F)(F)F, 378
C-C: [CH2]OC(=O)C(N)Cl + F[C](F)F, 402
C-F: NC(Cl)C(=O)OC[C](F)F + [F], 530
N-H: [NH]C(Cl)C(=O)OCC(F)(F)F + [H], 447
C-H: N[C](Cl)C(=O)OCC(F)(F)F + [H], 351
C-H: NC(Cl)C(=O)O[CH]C(F)(F)F + [H], 421